Bond strengths (computed, isolated molecules, 298.15 K, some bonds left out, from a machine-learned potential, ±0.03 eV)

CNC(Nc1nnco1)C(=O)Nc1cnnn1C[Si](C)(C)C:

bond: radicals formed | bond dissociation enthalpy (eV)
- C-N: CNC(Nc1nnco1)C([NH])=O + C[Si](C)(C)Cn1[c]cnn1 | 5.312
- C-H: CNC(Nc1nn[c]o1)C(=O)Nc1cnnn1C[Si](C)(C)C + [H] | 5.264
- C-H: CNC(Nc1nnco1)C(=O)Nc1[c]nnn1C[Si](C)(C)C + [H] | 5.161
- C-N: CNC([NH])C(=O)Nc1cnnn1C[Si](C)(C)C + [c]1nnco1 | 5.090
- C-H: [CH2][Si](C)(C)Cn1nncc1NC(=O)C(NC)Nc1nnco1 + [H] | 4.391
- N-H: C[N]C(Nc1nnco1)C(=O)Nc1cnnn1C[Si](C)(C)C + [H] | 4.284
- N-H: CNC([N]c1nnco1)C(=O)Nc1cnnn1C[Si](C)(C)C + [H] | 4.186
- N-H: CNC(Nc1nnco1)C(=O)[N]c1cnnn1C[Si](C)(C)C + [H] | 4.172
- C-H: [CH2]NC(Nc1nnco1)C(=O)Nc1cnnn1C[Si](C)(C)C + [H] | 4.137
- C-Si: CNC(Nc1nnco1)C(=O)Nc1cnnn1C[Si](C)C + [CH3] | 4.073
- C-H: CNC(Nc1nnco1)C(=O)Nc1cnnn1[CH][Si](C)(C)C + [H] | 3.953
- C-C: CN[CH]Nc1nnco1 + C[Si](C)(C)Cn1nncc1N[C]=O | 3.854
- C-Si: [CH2]n1nncc1NC(=O)C(NC)Nc1nnco1 + C[Si](C)C | 3.808
- C-H: CN[C](Nc1nnco1)C(=O)Nc1cnnn1C[Si](C)(C)C + [H] | 3.716
- C-N: CNC([C]=O)Nc1nnco1 + C[Si](C)(C)Cn1nncc1[NH] | 3.703
- C-N: CNC(Nc1nnco1)C(=O)NC1=CN=N[N]1 + [CH2][Si](C)(C)C | 3.699
- C-N: [CH3] + C[Si](C)(C)Cn1nncc1NC(=O)C([NH])Nc1nnco1 | 3.690
- C-N: C[NH] + C[Si](C)(C)Cn1nncc1NC(=O)[CH]Nc1nnco1 | 3.259
- C-N: CN[CH]C(=O)Nc1cnnn1C[Si](C)(C)C + [NH]c1nnco1 | 2.766

CNC(O)(CN)Cc1ccnnc1:

- C-H: CNC(O)(CN)Cc1[c]cnnc1 + [H] | 4.854
- C-H: CNC(O)(CN)Cc1c[c]nnc1 + [H] | 4.716
- C-H: CNC(O)(CN)Cc1[c]nncc1 + [H] | 4.671
- O-H: CNC([O])(CN)Cc1ccnnc1 + [H] | 4.667
- C-C: [CH2]C(O)(CN)NC + [c]1ccnnc1 | 4.552
- N-H: CNC(O)(C[NH])Cc1ccnnc1 + [H] | 4.358
- N-H: C[N]C(O)(CN)Cc1ccnnc1 + [H] | 4.129
- C-O: CN[C](CN)Cc1ccnnc1 + [OH] | 4.121
- C-H: CNC(O)([CH]c1ccnnc1)CN + [H] | 4.025
- C-H: CNC(O)([CH]N)Cc1ccnnc1 + [H] | 4.010
- C-H: [CH2]NC(O)(CN)Cc1ccnnc1 + [H] | 3.971
- C-N: [CH2]C(O)(Cc1ccnnc1)NC + [NH2] | 3.877
- C-N: C[NH] + NC[C](O)Cc1ccnnc1 | 3.600
- C-N: [CH3] + [NH]C(O)(CN)Cc1ccnnc1 | 3.573
- C-C: CN[C](O)Cc1ccnnc1 + [CH2]N | 3.524
- C-C: CN[C](O)CN + [CH2]c1ccnnc1 | 3.200

CNC(O)ON(C#N)C1OCC(Br)(CCO)CS1:

- O-H: CNC([O])ON(C#N)C1OCC(Br)(CCO)CS1 + [H] | 4.686
- O-H: CNC(O)ON(C#N)C1OCC(Br)(CC[O])CS1 + [H] | 4.616
- N-H: C[N]C(O)ON(C#N)C1OCC(Br)(CCO)CS1 + [H] | 4.323
- C-H: CNC(O)ON(C#N)C1OCC(Br)([CH]CO)CS1 + [H] | 4.171
- C-O: [CH2]CC1(Br)COC(N(C#N)OC(O)NC)SC1 + [OH] | 4.112
- C-N: C[NH] + N#CN(O[CH]O)C1OCC(Br)(CCO)CS1 | 4.053
- C-N: CNC(O)O[N]C1OCC(Br)(CCO)CS1 + [C]#N | 4.053
- C-H: CNC(O)ON(C#N)[C]1OCC(Br)(CCO)CS1 + [H] | 3.990
- C-H: CNC(O)ON(C#N)C1OCC(Br)(CCO)[CH]S1 + [H] | 3.977
- C-N: [CH3] + N#CN(OC([NH])O)C1OCC(Br)(CCO)CS1 | 3.896
- C-N: CNC(O)O[N]C#N + OCCC1(Br)CO[CH]SC1 | 2.604
- N-O: CNC([O])O + N#C[N]C1OCC(Br)(CCO)CS1 | 1.856

CNC(Sc1ccnnn1)c1[nH]c(OC(C)(C)CN)nc1C:

- C-H: CNC(Sc1[c]cnnn1)c1[nH]c(OC(C)(C)CN)nc1C + [H] | 4.844
- C-C: CNC(Sc1ccnnn1)c1[c]nc(OC(C)(C)CN)[nH]1 + [CH3] | 4.781
- C-O: CNC(Sc1ccnnn1)c1[nH][c]nc1C + CC(C)([O])CN | 4.714
- C-H: CNC(Sc1c[c]nnn1)c1[nH]c(OC(C)(C)CN)nc1C + [H] | 4.703
- C-C: CN[CH]Sc1ccnnn1 + Cc1[c][nH]c(OC(C)(C)CN)n1 | 4.442
- C-H: [CH2]C(C)(CN)Oc1nc(C)c(C(NC)Sc2ccnnn2)[nH]1 + [H] | 4.429
- N-H: CNC(Sc1ccnnn1)c1[nH]c(OC(C)(C)C[NH])nc1C + [H] | 4.367
- N-H: C[N]C(Sc1ccnnn1)c1[nH]c(OC(C)(C)CN)nc1C + [H] | 4.182
- C-H: CNC(Sc1ccnnn1)c1[nH]c(OC(C)(C)[CH]N)nc1C + [H] | 4.013
- C-H: [CH2]NC(Sc1ccnnn1)c1[nH]c(OC(C)(C)CN)nc1C + [H] | 3.970
- C-C: CNC(Sc1ccnnn1)c1[nH]c(O[C](C)CN)nc1C + [CH3] | 3.941
- C-H: [CH2]c1nc(OC(C)(C)CN)[nH]c1C(NC)Sc1ccnnn1 + [H] | 3.844
- C-N: [CH2]C(C)(C)Oc1nc(C)c(C(NC)Sc2ccnnn2)[nH]1 + [NH2] | 3.797
- C-S: CNC([S])c1[nH]c(OC(C)(C)CN)nc1C + [c]1ccnnn1 | 3.694
- N-H: CNC(Sc1ccnnn1)C1=C(C)N=C(OC(C)(C)CN)[N]1 + [H] | 3.688
- C-H: CN[C](Sc1ccnnn1)c1[nH]c(OC(C)(C)CN)nc1C + [H] | 3.579
- C-C: CNC(Sc1ccnnn1)c1[nH]c(O[C](C)C)nc1C + [CH2]N | 3.568
- C-N: [CH3] + Cc1nc(OC(C)(C)CN)[nH]c1C([NH])Sc1ccnnn1 | 3.549
- C-N: C[NH] + Cc1nc(OC(C)(C)CN)[nH]c1[CH]Sc1ccnnn1 | 2.973
- C-S: CN[CH]c1[nH]c(OC(C)(C)CN)nc1C + [S]c1ccnnn1 | 2.799
- C-O: CNC(Sc1ccnnn1)c1[nH]c([O])nc1C + C[C](C)CN | 2.470

CNC1(B(O)O)C(NCc2c[nH]nn2)CC1(OCO)C(C)=O:

- B-O: CNC1([B]O)C(NCc2c[nH]nn2)CC1(OCO)C(C)=O + [OH] | 6.638
- C-H: CNC1(B(O)O)C(NCc2[c][nH]nn2)CC1(OCO)C(C)=O + [H] | 5.378
- O-H: CNC1(B([O])O)C(NCc2c[nH]nn2)CC1(OCO)C(C)=O + [H] | 4.980
- O-H: CNC1(B(O)O)C(NCc2c[nH]nn2)CC1(OC[O])C(C)=O + [H] | 4.645
- C-C: [CH2]NC1CC(OCO)(C(C)=O)C1(NC)B(O)O + [c]1c[nH]nn1 | 4.534
- C-H: CNC1(B(O)O)C(NCc2c[nH]nn2)[CH]C1(OCO)C(C)=O + [H] | 4.456
- N-H: CNC1(B(O)O)C(NCC2=C[N]N=N2)CC1(OCO)C(C)=O + [H] | 4.452
- C-H: [CH2]C(=O)C1(OCO)CC(NCc2c[nH]nn2)C1(NC)B(O)O + [H] | 4.324
- C-H: CNC1(B(O)O)C(NCc2c[nH]nn2)CC1(O[CH]O)C(C)=O + [H] | 4.278
- C-O: [CH2]OC1(C(C)=O)CC(NCc2c[nH]nn2)C1(NC)B(O)O + [OH] | 4.258
- N-H: C[N]C1(B(O)O)C(NCc2c[nH]nn2)CC1(OCO)C(C)=O + [H] | 4.250
- N-H: CNC1(B(O)O)C([N]Cc2c[nH]nn2)CC1(OCO)C(C)=O + [H] | 4.203
- C-B: CN[C]1C(NCc2c[nH]nn2)CC1(OCO)C(C)=O + O[B]O | 4.153
- C-H: [CH2]NC1(B(O)O)C(NCc2c[nH]nn2)CC1(OCO)C(C)=O + [H] | 4.088
- C-H: CNC1(B(O)O)[C](NCc2c[nH]nn2)CC1(OCO)C(C)=O + [H] | 4.076
- C-C: CNC1(B(O)O)C(NCc2c[nH]nn2)CC1([C]=O)OCO + [CH3] | 3.782
- C-N: CNC1(B(O)O)[CH]CC1(OCO)C(C)=O + [NH]Cc1c[nH]nn1 | 3.720
- C-H: CNC1(B(O)O)C(N[CH]c2c[nH]nn2)CC1(OCO)C(C)=O + [H] | 3.693
- C-N: C[NH] + CC(=O)C1(OCO)CC(NCc2c[nH]nn2)[C]1B(O)O | 3.601
- C-N: [CH3] + CC(=O)C1(OCO)CC(NCc2c[nH]nn2)C1([NH])B(O)O | 3.582
- C-C: CNC1(B(O)O)[C](OCO)CC1NCc1c[nH]nn1 + C[C]=O | 3.527
- C-O: CNC1(B(O)O)[C](C(C)=O)CC1NCc1c[nH]nn1 + [O]CO | 3.422
- C-N: CNC1(B(O)O)C([NH])CC1(OCO)C(C)=O + [CH2]c1c[nH]nn1 | 3.303